**Computed tautomers (isolated molecules, 298.15 K, from a machine-learned potential, ±2 kJ/mol)**

| tautomer A | tautomer B | ΔH (A to B) (kJ/mol) | ΔG (A to B) (kJ/mol) |
| --- | --- | --- | --- |
| Nc1cc(Br)ccn1 | N=c1cc(Br)cc[nH]1 | 57 | 57 |
| CC(C)(C)CNC(=O)OCN | CC(C)(C)CN=C(O)OCN | 79 | 79 |
| CC(=O)Oc1cccnc1C(C)=O | C=C(O)Oc1cccnc1C(=C)O | 142 | 144 |
| CC(=O)Oc1cccnc1C(C)=O | C=C(O)c1ncccc1OC(C)=O | 38 | 39 |
| CC(=O)Oc1cccnc1C(C)=O | C=C(O)Oc1cccnc1C(C)=O | 99 | 102 |